# Computed bond lengths and angles (isolated molecules, atoms numbered as in the SMILES, hydrogens last)

## N/C=C(\c1cccs1)C1CC1

bond     length (Å)
N1-C2    1.389
C2=C3    1.348
C3-C4    1.461
C4:C5    1.378
C5:C6    1.421
C6:C7    1.365
C7:S8    1.711
C3-C9    1.491
C9-C10   1.502
C10-C11  1.504
S8:C4    1.730
C11-C9   1.504

angle       value (degrees)
N1-C2-C3    127.0
C2-C3-C4    122.7
C2-C3-C9    119.9
C4-C3-C9    117.3
C3-C4-C5    130.5
C3-C4-S8    119.6
C5-C4-S8    109.9
C4-C5-C6    113.3
C5-C6-C7    112.6
C6-C7-S8    111.5
C7-S8-C4    92.7
C3-C9-C10   121.0
C3-C9-C11   119.7
C10-C9-C11  60.0

## Cl/C=N/CBr

bond    length (Å)
Cl1-C2  1.718
C2=N3   1.258
N3-C4   1.439
C4-Br5  1.943

angle      value (degrees)
Cl1-C2-N3  121.0
C2-N3-C4   115.2
N3-C4-Br5  109.4

## C#Cc1cncc(C(C)(C)C)c1

bond    length (Å)
C1#C2   1.207
C2-C3   1.429
C3:C4   1.394
C4:N5   1.333
N5:C6   1.332
C6:C7   1.400
C7-C8   1.522
C8-C9   1.526
C8-C10  1.533
C8-C11  1.533
C7:C12  1.388
C12:C3  1.398

angle      value (degrees)
C1-C2-C3   179.9
C2-C3-C4   120.6
C2-C3-C12  121.1
C4-C3-C12  118.3
C3-C4-N5   123.1
C4-N5-C6   117.5
N5-C6-C7   124.9
C6-C7-C8   120.0
C6-C7-C12  116.5
C8-C7-C12  123.5
C7-C8-C9   111.8
C7-C8-C10  109.3
C7-C8-C11  109.3
C9-C8-C10  108.5

## O=C(O)c1csc(C2CC2)n1

bond    length (Å)
O1=C2   1.200
C2-O3   1.341
C2-C4   1.486
C4:C5   1.361
C5:S6   1.707
S6:C7   1.730
C7-C8   1.469
C8-C9   1.511
C9-C10  1.493
C7:N11  1.304
N11:C4  1.374
C10-C8  1.510

angle      value (degrees)
O1-C2-O3   122.6
O1-C2-C4   123.7
O3-C2-C4   113.7
C2-C4-C5   124.9
C2-C4-N11  119.1
C5-C4-N11  116.0
C4-C5-S6   109.1
C5-S6-C7   90.2
S6-C7-C8   121.5
S6-C7-N11  113.8
C8-C7-N11  124.7
C7-C8-C9   118.2
C7-C8-C10  118.2
C9-C8-C10  59.2

## C[C@@H]1SCN[C@@H]2[C@@H](Cc3cnn[nH]3)CC[C@@H](F)[C@@]12CN

bond     length (Å)
C1-C2    1.524
C2-S3    1.820
S3-C4    1.823
C4-N5    1.441
N5-C6    1.465
C6-C7    1.534
C7-C8    1.538
C8-C9    1.490
C9:C10   1.374
C10:N11  1.362
N11:N12  1.303
N12:N13  1.340
C7-C14   1.526
C14-C15  1.521
C15-C16  1.516
C16-F17  1.400
C16-C18  1.544
C18-C19  1.543
C19-N20  1.465
C18-C2   1.553
C18-C6   1.558
N13:C9   1.350

angle      value (degrees)
C1-C2-S3   106.8
C1-C2-C18  115.8
S3-C2-C18  113.1
C2-S3-C4   96.1
S3-C4-N5   115.1
C4-N5-C6   113.2
N5-C6-C7   110.8
N5-C6-C18  115.2
C7-C6-C18  111.5
C6-C7-C8   113.3
C6-C7-C14  108.8
C8-C7-C14  110.7
C7-C8-C9   114.5
C8-C9-C10  134.6

## C[C@@H]1SCN[C@@H]2[C@@H](Cc3cnn[nH]3)CC[C@H](F)[C@]12CN

bond     length (Å)
C1-C2    1.526
C2-S3    1.815
S3-C4    1.813
C4-N5    1.436
N5-C6    1.463
C6-C7    1.552
C7-C8    1.536
C8-C9    1.494
C9:C10   1.374
C10:N11  1.361
N11:N12  1.301
N12:N13  1.344
C7-C14   1.527
C14-C15  1.537
C15-C16  1.524
C16-F17  1.403
C16-C18  1.527
C18-C19  1.553
C19-N20  1.468
C18-C2   1.557
C18-C6   1.560
N13:C9   1.354

angle      value (degrees)
C1-C2-S3   106.1
C1-C2-C18  114.7
S3-C2-C18  116.9
C2-S3-C4   95.2
S3-C4-N5   112.5
C4-N5-C6   115.1
N5-C6-C7   104.5
N5-C6-C18  117.5
C7-C6-C18  113.9
C6-C7-C8   110.1
C6-C7-C14  116.8
C8-C7-C14  111.9
C7-C8-C9   114.5
C8-C9-C10  131.4